Distorted molecules: calculated positions (Å) and forces (eV/Å, ±0.009); atoms in the order of the SMILES, hydrogens last

# C=C(/C=C/B(O)O)C1CC1

Energy above the relaxed shape: 3.628 eV

atom	x (Å)	y (Å)	z (Å)	Fx (eV/Å)	Fy (eV/Å)	Fz (eV/Å)
C1	-0.384	0.366	2.494	0.817	-0.209	-4.429
C2	-0.326	0.078	1.006	1.259	1.213	7.914
C3	0.680	-0.866	0.615	-3.459	1.807	-5.999
C4	0.795	-1.180	-0.735	-1.759	1.859	0.310
B5	1.795	-2.226	-1.142	-5.269	3.004	-9.474
O6	1.828	-2.647	-2.599	-2.495	2.705	0.477
O7	2.519	-2.853	-0.413	5.936	-4.654	8.036
C8	-1.199	0.753	0.114	-1.801	4.013	-1.641
C9	-1.867	2.282	0.343	1.517	-4.295	-3.013
C10	-0.806	2.117	-0.702	-3.004	-3.371	1.528
H11	0.364	-0.036	3.205	-0.586	0.022	-0.696
H12	-0.973	1.220	2.830	-0.117	-0.496	-0.021
H13	1.285	-1.257	1.295	2.373	-1.658	2.969
H14	0.092	-0.677	-1.565	1.545	-1.031	2.296
H15	1.108	-2.102	-3.188	2.840	-2.019	2.564
H16	2.471	-2.663	0.578	0.180	-0.452	-2.442
H17	-1.818	0.052	-0.404	-0.600	0.129	-0.624
H18	-1.574	2.715	1.199	0.614	1.574	2.846
H19	-2.871	2.310	0.014	-0.709	0.284	-0.080
H20	0.161	2.270	-0.516	3.517	1.402	1.058
H21	-0.995	2.047	-1.719	-0.799	0.176	-1.574

# CC#Cc1ccc(C#N)cc1

Energy above the relaxed shape: 5.879 eV

atom	x (Å)	y (Å)	z (Å)	Fx (eV/Å)	Fy (eV/Å)	Fz (eV/Å)
C1	2.196	-0.139	-3.516	-2.728	0.494	0.390
C2	1.490	-0.297	-2.220	-2.424	2.788	1.224
C3	0.731	-0.009	-1.258	3.654	-2.236	-5.815
C4	0.089	-0.093	-0.096	-0.353	1.631	6.047
C5	-1.043	-0.841	0.284	8.568	-4.765	-20.711
C6	-1.826	-0.854	1.122	-12.191	1.016	17.722
C7	-1.341	0.032	2.182	-6.239	-1.372	3.934
C8	-2.200	0.216	3.583	2.772	-0.575	-4.685
N9	-2.720	0.391	4.590	-0.717	0.119	1.187
C10	-0.375	0.876	1.988	5.204	4.547	3.058
C11	0.563	0.776	0.947	-4.056	-2.744	-2.348
H12	2.517	-1.092	-3.602	2.059	-2.900	-1.191
H13	2.933	0.583	-3.554	1.836	1.167	0.620
H14	1.626	0.080	-4.433	-0.698	-0.203	0.801
H15	-1.501	-1.595	-0.721	1.755	2.014	2.366
H16	-2.841	-1.361	1.422	2.292	0.576	-1.442
H17	-0.102	1.654	2.818	-0.780	-1.578	-1.501
H18	1.271	1.402	0.564	2.044	2.022	0.347

# N#C[C@H]1CC[C@H](c2ccc(C(F)(F)F)cc2)C1

Energy above the relaxed shape: 0.527 eV

atom	x (Å)	y (Å)	z (Å)	Fx (eV/Å)	Fy (eV/Å)	Fz (eV/Å)
N1	1.408	2.643	3.926	-0.027	0.025	0.049
C2	1.861	2.159	2.979	0.017	-0.012	-0.063
C3	2.403	1.520	1.775	0.085	0.008	0.189
C4	2.615	0.011	2.003	1.147	-0.672	3.141
C5	1.240	-0.635	1.731	0.041	-0.063	0.160
C6	0.366	0.456	1.059	0.013	0.035	-0.011
C7	-0.494	-0.037	-0.073	0.038	-0.025	0.003
C8	0.076	-0.675	-1.180	0.003	0.022	0.027
C9	-0.712	-1.123	-2.227	0.004	-0.029	-0.039
C10	-2.092	-0.940	-2.181	-0.004	0.013	0.008
C11	-2.937	-1.472	-3.298	-0.010	-0.015	-0.006
F12	-3.125	-2.797	-3.187	0.000	0.002	0.005
F13	-4.148	-0.909	-3.330	0.011	0.002	-0.001
F14	-2.368	-1.268	-4.492	-0.002	0.011	0.001
C15	-2.676	-0.310	-1.092	-0.002	0.002	0.019
C16	-1.874	0.138	-0.046	-0.016	0.007	-0.003
C17	1.369	1.543	0.645	0.012	-0.063	-0.026
H18	3.328	2.032	1.511	-0.012	-0.018	0.008
H19	3.078	-0.251	3.193	-1.361	0.797	-3.645
H20	3.348	-0.335	1.276	0.068	-0.043	0.186
H21	0.771	-0.978	2.651	-0.012	0.007	-0.025
H22	1.344	-1.503	1.083	0.024	0.002	0.007
H23	-0.290	0.887	1.816	-0.002	-0.001	0.008
H24	1.147	-0.825	-1.225	-0.004	0.000	0.001
H25	-0.262	-1.611	-3.079	-0.003	0.003	0.004
H26	-3.745	-0.166	-1.057	-0.002	-0.001	-0.007
H27	-2.330	0.630	0.803	-0.002	0.001	-0.003
H28	1.871	1.261	-0.283	-0.009	0.004	0.006
H29	0.903	2.515	0.500	0.007	0.004	0.012

# COC(=O)CSCC1CC1

Energy above the relaxed shape: 0.306 eV

atom	x (Å)	y (Å)	z (Å)	Fx (eV/Å)	Fy (eV/Å)	Fz (eV/Å)
C1	-2.207	-0.579	3.240	-0.989	0.310	2.675
O2	-1.770	0.531	2.512	0.989	0.199	-1.271
C3	-0.683	0.266	1.753	1.123	-1.689	-0.111
O4	-0.062	-0.812	1.791	-1.463	2.308	-0.064
C5	-0.323	1.414	0.829	-0.076	0.445	1.443
S6	-1.094	1.245	-0.771	-0.106	0.114	-0.143
C7	-0.327	-0.280	-1.363	1.140	-0.339	1.154
C8	1.215	-0.281	-1.359	-1.800	0.685	-0.674
C9	1.908	-0.897	-2.514	0.895	-0.746	-0.057
C10	1.879	0.591	-2.372	-0.584	0.870	-1.345
H11	-2.517	-1.402	2.634	-0.068	-0.393	-0.576
H12	-3.088	-0.189	3.833	0.991	-0.605	-0.659
H13	-1.422	-0.913	3.947	-0.455	0.103	-0.447
H14	0.764	1.486	0.768	-0.097	-0.100	-0.170
H15	-0.700	2.349	1.303	0.159	-0.564	-0.564
H16	-0.702	-0.342	-2.364	-0.164	-0.294	-0.617
H17	-0.678	-1.126	-0.751	-0.041	0.263	-0.383
H18	1.676	-0.358	-0.415	0.332	-0.143	0.928
H19	2.849	-1.422	-2.328	-0.388	0.254	-0.065
H20	1.304	-1.348	-3.275	-0.215	-0.114	-0.276
H21	1.224	1.144	-3.113	0.862	-0.651	1.180
H22	2.807	1.081	-2.126	-0.044	0.088	0.042